## Conformers, computed (isolated molecules, atoms numbered as in the SMILES, hydrogens last, ±0.4 kJ/mol)

### COC(=O)N(N)c1nsc2c1[C@H](F)[C@@H](N)CCO2

conformer,shape,energy above the lowest (kJ/mol)
1,C1-O2-C3-O4 -1°; O2-C3-N5-N6 -18°; C3-N5-N6-H22 125°; C3-N5-C7-N8 137°; C12-C14-N15-H26 -55°,0.00
2,C1-O2-C3-O4 -1°; O2-C3-N5-N6 166°; C3-N5-N6-H22 -31°; C3-N5-C7-N8 -77°; C12-C14-N15-H26 -55°,2.33
3,C1-O2-C3-O4 0°; O2-C3-N5-N6 -169°; C3-N5-N6-H22 -75°; C3-N5-C7-N8 118°; C12-C14-N15-H26 -177°,4.72
4,C1-O2-C3-O4 1°; O2-C3-N5-N6 -3°; C3-N5-N6-H22 -66°; C3-N5-C7-N8 132°; C12-C14-N15-H26 -56°,4.86
5,C1-O2-C3-O4 -2°; O2-C3-N5-N6 -177°; C3-N5-N6-H22 -72°; C3-N5-C7-N8 132°; C12-C14-N15-H26 179°,7.52

### COC(=O)N(O)[C@]1(C(C)=O)[C@H](S(=O)(=O)NC=O)[C@]1(CN)C(F)F

conformer,shape,energy above the lowest (kJ/mol)
1,C1-O2-C3-O4 -12°; O2-C3-N5-O6 167°; C3-N5-O6-H27 13°; C3-N5-C7-C8 65°; N5-C7-C8-C9 19°; hydrogen bond O6-H···O4 1.99 Å,0.00
2,C1-O2-C3-O4 2°; O2-C3-N5-O6 -26°; C3-N5-O6-H27 116°; C3-N5-C7-C8 70°; N5-C7-C8-C9 19°; hydrogen bond N15-H···O4 2.07 Å,0.44
3,C1-O2-C3-O4 0°; O2-C3-N5-O6 21°; C3-N5-O6-H27 -110°; C3-N5-C7-C8 -73°; N5-C7-C8-C9 12°; hydrogen bond O6-H···O14 2.18 Å,1.25
4,C1-O2-C3-O4 7°; O2-C3-N5-O6 -167°; C3-N5-O6-H27 -14°; C3-N5-C7-C8 -67°; N5-C7-C8-C9 16°; hydrogen bond O6-H···O4 1.94 Å; hydrogen bond N20-H···O10 2.30 Å,10.20
5,C1-O2-C3-O4 8°; O2-C3-N5-O6 -19°; C3-N5-O6-H27 90°; C3-N5-C7-C8 57°; N5-C7-C8-C9 22°; hydrogen bond N15-H···O4 2.05 Å,14.43

### COC(=O)N(O)[C@]1(C(C)=O)[C@@H](S(=O)(=O)NC=O)[C@]1(CN)C(F)F

conformer,shape,energy above the lowest (kJ/mol)
1,C1-O2-C3-O4 -2°; O2-C3-N5-O6 -16°; C3-N5-O6-H27 102°; C3-N5-C7-C8 -75°; N5-C7-C8-C9 -27°; hydrogen bond N15-H···N20 1.88 Å,0.00
2,C1-O2-C3-O4 -4°; O2-C3-N5-O6 -173°; C3-N5-O6-H27 -9°; C3-N5-C7-C8 -51°; N5-C7-C8-C9 -61°; hydrogen bond O6-H···O4 1.96 Å,6.79
3,C1-O2-C3-O4 10°; O2-C3-N5-O6 173°; C3-N5-O6-H27 9°; C3-N5-C7-C8 -83°; N5-C7-C8-C9 -52°; hydrogen bond O6-H···O4 1.91 Å; hydrogen bond N20-H···O10 2.26 Å,15.66
4,C1-O2-C3-O4 0°; O2-C3-N5-O6 -176°; C3-N5-O6-H27 2°; C3-N5-C7-C8 118°; N5-C7-C8-C9 3°; hydrogen bond O6-H···O4 1.96 Å; hydrogen bond N15-H···O10 2.10 Å,18.72
5,C1-O2-C3-O4 -3°; O2-C3-N5-O6 173°; C3-N5-O6-H27 4°; C3-N5-C7-C8 -96°; N5-C7-C8-C9 -64°; hydrogen bond O6-H···O4 1.97 Å; hydrogen bond N20-H···O10 2.24 Å,20.68

### COC(=O)N(O)[C@]1(C=O)CSC[C@H]([N+](=O)[O-])[C@H]1C(N)=O

conformer,shape,energy above the lowest (kJ/mol)
1,C1-O2-C3-O4 -2°; O2-C3-N5-O6 23°; C3-N5-O6-H24 -126°; C3-N5-C7-C8 44°; N5-C7-C8-O9 89°; N5 on C7 equatorial; C8 on C7 axial; N14 on C13 equatorial; C18 on C17 equatorial; hydrogen bond O6-H···O20 1.81 Å; hydrogen bond N19-H···O9 2.10 Å,0.00
2,C1-O2-C3-O4 10°; O2-C3-N5-O6 170°; C3-N5-O6-H24 -2°; C3-N5-C7-C8 -57°; N5-C7-C8-O9 139°; N5 on C7 equatorial; C8 on C7 axial; N14 on C13 equatorial; C18 on C17 equatorial; hydrogen bond O6-H···O4 1.93 Å; hydrogen bond N19-H···O9 2.21 Å,12.60
3,C1-O2-C3-O4 0°; O2-C3-N5-O6 166°; C3-N5-O6-H24 20°; C3-N5-C7-C8 -47°; N5-C7-C8-O9 -72°; N5 on C7 equatorial; C8 on C7 axial; N14 on C13 equatorial; C18 on C17 equatorial; hydrogen bond O6-H···O4 1.92 Å,16.79

### COC(=O)N(O)[C@]1(C=O)CSC[C@H]([N+](=O)[O-])[C@@H]1C(N)=O

conformer,shape,energy above the lowest (kJ/mol)
1,C1-O2-C3-O4 1°; O2-C3-N5-O6 -5°; C3-N5-O6-H24 -96°; C3-N5-C7-C8 -59°; N5-C7-C8-O9 141°; N5 on C7 equatorial; C8 on C7 axial; N14 on C13 equatorial; C18 on C17 axial; hydrogen bond O6-H···O20 1.86 Å; hydrogen bond N19-H···O16 2.22 Å,0.00
2,C1-O2-C3-O4 -14°; O2-C3-N5-O6 176°; C3-N5-O6-H24 2°; C3-N5-C7-C8 165°; N5-C7-C8-O9 118°; N5 on C7 equatorial; C8 on C7 axial; N14 on C13 equatorial; C18 on C17 axial; hydrogen bond O6-H···O4 1.86 Å,10.66
3,C1-O2-C3-O4 -1°; O2-C3-N5-O6 -171°; C3-N5-O6-H24 -8°; C3-N5-C7-C8 -48°; N5-C7-C8-O9 114°; N5 on C7 equatorial; C8 on C7 axial; N14 on C13 equatorial; C18 on C17 axial; hydrogen bond O6-H···O4 1.88 Å,19.05
4,C1-O2-C3-O4 144°; O2-C3-N5-O6 -20°; C3-N5-O6-H24 -95°; C3-N5-C7-C8 -60°; N5-C7-C8-O9 142°; N5 on C7 equatorial; C8 on C7 axial; N14 on C13 equatorial; C18 on C17 axial; hydrogen bond O6-H···O20 1.75 Å; hydrogen bond N19-H···O16 2.27 Å,30.26

### COC(=O)N(O)[C@@]1(CC(=O)c2ccccc2Cl)C[C@H](C(C)C)C1

conformer,shape,energy above the lowest (kJ/mol)
1,C1-O2-C3-O4 -2°; O2-C3-N5-O6 11°; C3-N5-O6-H27 92°; C3-N5-C7-C8 -56°; N5-C7-C8-C9 -58°; hydrogen bond O6-H···O10 1.86 Å,0.00
2,C1-O2-C3-O4 -9°; O2-C3-N5-O6 -174°; C3-N5-O6-H27 -3°; C3-N5-C7-C8 -69°; N5-C7-C8-C9 72°; hydrogen bond O6-H···O4 1.87 Å,1.10
3,C1-O2-C3-O4 2°; O2-C3-N5-O6 -12°; C3-N5-O6-H27 -88°; C3-N5-C7-C8 57°; N5-C7-C8-C9 67°; hydrogen bond O6-H···O10 1.84 Å,3.14
4,C1-O2-C3-O4 2°; O2-C3-N5-O6 -167°; C3-N5-O6-H27 -10°; C3-N5-C7-C8 -56°; N5-C7-C8-C9 -168°; hydrogen bond O6-H···O4 1.89 Å,6.60
5,C1-O2-C3-O4 -1°; O2-C3-N5-O6 -169°; C3-N5-O6-H27 -5°; C3-N5-C7-C8 -51°; N5-C7-C8-C9 -62°; hydrogen bond O6-H···O4 1.92 Å,8.02